Vibrations of NCc1nc(NB(O)O)c(/C=N/O)s1, C5H9BN4O3S (computed, gas phase, harmonic)

Frequencies (harmonic, cm-1): 58, 76, 80, 97, 100, 128, 151, 196, 221, 258, 275, 303, 314, 358, 372, 400, 408, 490, 492, 511, 547, 620, 663, 663, 700, 730, 773, 781, 839, 862, 878, 958, 965, 981, 1028, 1078, 1106, 1158, 1170, 1193, 1240, 1290, 1325, 1350, 1401, 1404, 1454, 1482, 1500, 1507, 1536, 1620, 1655, 1666, 3022, 3077, 3126, 3520, 3554, 3610, 3652, 3842, 3889
Zero-point energy: 4.631 eV
Entropy at 298.15 K (vibrations below 60 cm^-1 counted as 60): 501.7 J/(mol K)
Rotational constants (GHz): 0.668, 0.460, 0.274